**Conformers, calculated (isolated molecules, atoms numbered as in the SMILES, hydrogens last, ±0.1 kcal/mol)**

**CC(C)/C=N\Cc1ccncc1**

conformer: shape, energy above the lowest (kcal/mol)
- 1: C1-C2-C4-N5 109°; C4-N5-C6-C7 -76°; N5-C6-C7-C8 -40°, 0.00
- 2: C1-C2-C4-N5 135°; C4-N5-C6-C7 177°; N5-C6-C7-C8 -176°, 0.22
- 3: C1-C2-C4-N5 137°; C4-N5-C6-C7 -92°; N5-C6-C7-C8 9°, 0.27
- 4: C1-C2-C4-N5 -150°; C4-N5-C6-C7 113°; N5-C6-C7-C8 38°, 0.52
- 5: C1-C2-C4-N5 -128°; C4-N5-C6-C7 105°; N5-C6-C7-C8 -76°, 1.08

**CC(C)C/N=C\CN**

- 1: C1-C2-C4-N5 -173°; C2-C4-N5-C6 -173°; N5-C6-C7-N8 -176°; C6-C7-N8-H21 -60°, 0.00
- 2: C1-C2-C4-N5 -62°; C2-C4-N5-C6 140°; N5-C6-C7-N8 -180°; C6-C7-N8-H21 -60°, 0.64
- 3: C1-C2-C4-N5 -170°; C2-C4-N5-C6 -122°; N5-C6-C7-N8 -83°; C6-C7-N8-H21 56°, 0.89
- 4: C1-C2-C4-N5 -177°; C2-C4-N5-C6 84°; N5-C6-C7-N8 145°; C6-C7-N8-H21 -70°, 0.94
- 5: C1-C2-C4-N5 -58°; C2-C4-N5-C6 -91°; N5-C6-C7-N8 126°; C6-C7-N8-H21 -56°, 1.09

**CC(C)C/N=C/Oc1ccccc1**

- 1: C1-C2-C4-N5 -63°; C2-C4-N5-C6 -123°; N5-C6-O7-C8 -3°; C6-O7-C8-C9 -85°, 0.00
- 2: C1-C2-C4-N5 64°; C2-C4-N5-C6 -120°; N5-C6-O7-C8 -3°; C6-O7-C8-C9 -70°, 0.02
- 3: C1-C2-C4-N5 -59°; C2-C4-N5-C6 -117°; N5-C6-O7-C8 -3°; C6-O7-C8-C9 122°, 0.06
- 4: C1-C2-C4-N5 -61°; C2-C4-N5-C6 -125°; N5-C6-O7-C8 -1°; C6-O7-C8-C9 -103°, 0.07

**CC(C)C/N=C\[SiH3]**

- 1: C1-C2-C4-N5 -64°; C2-C4-N5-C6 125°, 0.00
- 2: C1-C2-C4-N5 -175°; C2-C4-N5-C6 114°, 0.40
- 3: C1-C2-C4-N5 -63°; C2-C4-N5-C6 -127°, 0.54

**CC(C)C/N=C/c1ccc(C(F)(F)F)cc1**

- 1: C1-C2-C4-N5 175°; C2-C4-N5-C6 122°; N5-C6-C7-C8 0°; C9-C10-C11-F12 -138°, 0.00
- 2: C1-C2-C4-N5 178°; C2-C4-N5-C6 -119°; N5-C6-C7-C8 0°; C9-C10-C11-F12 -79°, 0.33
- 3: C1-C2-C4-N5 175°; C2-C4-N5-C6 -120°; N5-C6-C7-C8 -179°; C9-C10-C11-F12 -91°, 0.33
- 4: C1-C2-C4-N5 -62°; C2-C4-N5-C6 122°; N5-C6-C7-C8 -1°; C9-C10-C11-F12 155°, 0.41
- 5: C1-C2-C4-N5 62°; C2-C4-N5-C6 -120°; N5-C6-C7-C8 -178°; C9-C10-C11-F12 -33°, 0.42

**CC(C)C/N=C/c1ccc(Cl)cc1**

- 1: C1-C2-C4-N5 61°; C2-C4-N5-C6 -122°; N5-C6-C7-C8 180°, 0.00
- 2: C1-C2-C4-N5 177°; C2-C4-N5-C6 -121°; N5-C6-C7-C8 -179°, 0.37
- 3: C1-C2-C4-N5 -61°; C2-C4-N5-C6 -118°; N5-C6-C7-C8 3°, 0.47
- 4: C1-C2-C4-N5 -61°; C2-C4-N5-C6 179°; N5-C6-C7-C8 0°, 2.10